Relaxed molecules: computed positions (nm); atoms in no particular order

atom x y z
H1 0.3324 -0.1305 0.0617
O2 -0.0524 -0.2598 -0.1713
H3 0.1912 -0.1238 -0.2700
H4 0.3300 -0.0212 -0.2309
H5 0.1510 0.1755 0.1113
C6 -0.3523 0.0182 0.0694
C7 -0.2250 0.0530 0.0886
H8 -0.1812 -0.2572 0.0822
H9 -0.2688 0.2571 0.1392
C10 -0.1829 0.1913 0.1286
H11 0.1483 0.2413 -0.0524
H12 0.1849 -0.1288 0.1577
Si13 0.1542 -0.0070 -0.0573
H14 -0.0797 0.0381 -0.1356
H15 -0.1153 0.2342 0.0543
N16 -0.1456 -0.1791 0.0295
C17 -0.0749 -0.1760 -0.0877
H18 -0.4319 0.0902 0.0823
H19 -0.3790 -0.0820 0.0394
C20 -0.1117 -0.0429 0.0698
C21 -0.0326 -0.0305 -0.0650
C22 0.2211 -0.0270 -0.2297
H23 -0.1289 0.1894 0.2234
H24 0.1989 -0.2377 0.0193
C25 0.2237 -0.1381 0.0561
H26 0.1826 0.0504 -0.2962
H27 0.2988 0.1800 0.0157
H28 -0.0461 -0.0401 0.1574
C29 0.1911 0.1632 0.0106

Bonds of each atom but hydrogen, with their lengths:
O2: C17 0.1205
C6: C7 0.1334, H18 0.1081, H19 0.1079
C7: C6 0.1334, C10 0.1500, C20 0.1496
C10: C7 0.1500, H9 0.1087, H15 0.1092, H23 0.1091
Si13: C21 0.1884, C22 0.1860, C25 0.1868, C29 0.1869
N16: H8 0.1007, C17 0.1369, C20 0.1460
C17: O2 0.1205, N16 0.1369, C21 0.1532
C20: C7 0.1496, N16 0.1460, C21 0.1568, H28 0.1095
C21: Si13 0.1884, H14 0.1091, C17 0.1532, C20 0.1568
C22: H3 0.1090, H4 0.1091, Si13 0.1860, H26 0.1091
C25: H1 0.1091, H12 0.1092, Si13 0.1868, H24 0.1090
C29: H5 0.1091, H11 0.1091, Si13 0.1869, H27 0.1091

Double bonds: O2=C17, C6=C7

SMILES: C=C(C)[C@H]1NC(=O)[C@@H]1[Si](C)(C)C

Atoms in the order of the SMILES: C6, C7, C10, C20, N16, C17, O2, C21, Si13, C22, C29, C25

atom x y z
N1 -0.0380 0.3316 0.1377
H2 0.0814 -0.2884 -0.1382
S3 -0.0377 -0.2678 -0.0808
C4 -0.0746 -0.0104 0.0296
C5 0.0123 0.1017 0.0309
C6 -0.0128 0.2298 0.0890
N7 0.1268 0.0786 -0.0293
O8 0.1176 -0.0528 -0.0728
C9 -0.0018 -0.1036 -0.0372
H10 -0.1731 -0.0188 0.0713

Bonds of each atom but hydrogen, with their lengths:
N1: C6 0.1156
S3: H2 0.1338, C9 0.1736
C4: C5 0.1418, C9 0.1358, H10 0.1073
C5: C4 0.1418, C6 0.1429, N7 0.1314
C6: N1 0.1156, C5 0.1429
N7: C5 0.1314, O8 0.1387
O8: N7 0.1387, C9 0.1346
C9: S3 0.1736, C4 0.1358, O8 0.1346

Triple bond: N1#C6
Aromatic bonds: C4:C5, C4:C9, C5:N7, N7:O8, O8:C9

SMILES: N#Cc1cc(S)on1

Atoms in the order of the SMILES: N1, C6, C5, C4, C9, S3, O8, N7

atom x y z
O1 -0.3202 -0.0041 -0.0053
H2 -0.1778 0.1223 -0.1506
C3 0.1558 0.0902 -0.0985
C4 0.0368 0.1348 -0.1551
O5 -0.4397 -0.0582 0.0530
H6 0.2501 0.1271 -0.1367
H7 0.3668 -0.0427 -0.0022
C8 0.1561 -0.0014 0.0066
C9 0.0338 -0.0481 0.0537
H10 -0.4002 -0.1183 0.1198
C11 -0.0857 -0.0035 -0.0024
O12 -0.2207 -0.1385 0.1429
C13 0.2849 -0.0465 0.0694
H14 0.3111 0.0179 0.1535
H15 0.0391 0.2056 -0.2366
C16 -0.2113 -0.0572 0.0539
H17 0.0295 -0.1198 0.1347
C18 -0.0850 0.0884 -0.1073
H19 0.2768 -0.1483 0.1069

Bonds of each atom but hydrogen, with their lengths:
O1: O5 0.1435, C16 0.1348
C3: C4 0.1391, H6 0.1082, C8 0.1394
C4: C3 0.1391, H15 0.1080, C18 0.1388
O5: O1 0.1435, H10 0.0982
C8: C3 0.1394, C9 0.1391, C13 0.1502
C9: C8 0.1391, C11 0.1393, H17 0.1083
C11: C9 0.1393, C16 0.1477, C18 0.1395
O12: C16 0.1209
C13: H7 0.1089, C8 0.1502, H14 0.1091, H19 0.1088
C16: O1 0.1348, C11 0.1477, O12 0.1209
C18: H2 0.1079, C4 0.1388, C11 0.1395

Double bond: O12=C16
Aromatic bonds: C3:C4, C3:C8, C4:C18, C8:C9, C9:C11, C11:C18

SMILES: Cc1cccc(C(=O)OO)c1

Atoms in the order of the SMILES: C13, C8, C3, C4, C18, C11, C16, O12, O1, O5, C9

atom x y z
H1 -0.2244 -0.3410 0.0257
O2 0.2160 0.2716 -0.2073
O3 -0.2923 -0.0670 -0.0031
S4 -0.1907 -0.1195 0.0831
H5 0.2649 0.2034 0.0281
H6 0.2203 0.0880 0.2441
C7 0.1778 0.1407 0.0407
O8 0.0323 0.1739 -0.2905
C9 0.0396 -0.0040 0.1744
H10 -0.0549 -0.3121 0.0746
C11 0.1213 0.1987 -0.1926
C12 0.0899 0.1265 -0.0666
H13 0.0611 0.2257 -0.3666
C14 0.1526 0.0759 0.1608
H15 0.0167 -0.0541 0.2673
C16 -0.0238 0.0471 -0.0542
C17 -0.1386 -0.2746 0.0164
H18 -0.0939 0.0374 -0.1358
C19 -0.0470 -0.0178 0.0665
O20 -0.2152 -0.1378 0.2231
H21 -0.1118 -0.2612 -0.0879

Bonds of each atom but hydrogen, with their lengths:
O2: C11 0.1204
O3: S4 0.1432
S4: O3 0.1432, C17 0.1767, C19 0.1768, O20 0.1433
C7: H5 0.1081, C12 0.1394, C14 0.1388
O8: C11 0.1346, H13 0.0965
C9: C14 0.1391, H15 0.1080, C19 0.1390
C11: O2 0.1204, O8 0.1346, C12 0.1486
C12: C7 0.1394, C11 0.1486, C16 0.1392
C14: H6 0.1080, C7 0.1388, C9 0.1391
C16: C12 0.1392, H18 0.1080, C19 0.1390
C17: H1 0.1089, S4 0.1767, H10 0.1086, H21 0.1085
C19: S4 0.1768, C9 0.1390, C16 0.1390
O20: S4 0.1433

Double bonds: O2=C11, O3=S4, S4=O20
Aromatic bonds: C7:C12, C7:C14, C9:C14, C9:C19, C12:C16, C16:C19

SMILES: CS(=O)(=O)c1cccc(C(=O)O)c1

Atoms in the order of the SMILES: C17, S4, O3, O20, C19, C9, C14, C7, C12, C11, O2, O8, C16